Deprotonation enthalpies, computed (gas phase, 298.15 K, machine-learned potential, ±0.02 eV):

Cc1ccc(CC(=O)N(C)COC(F)(F)F)cc1

| ion formed | atom | deprotonation enthalpy (eV) |
| --- | --- | --- |
| Cc1ccc([CH-]C(=O)N(C)COC(F)(F)F)cc1 | C | 15.118 |

COC(=O)CC=CCNC(C)=O

| ion formed | atom | deprotonation enthalpy (eV) |
| --- | --- | --- |
| COC(=O)[CH-]C=CCNC(C)=O | C | 15.088 |
| COC(=O)CC=CC[N-]C(C)=O | N | 15.484 |
| [CH2-]C(=O)NCC=CCC(=O)OC | C | 16.188 |

CN(C=CCl)CC(=O)O

| ion formed | atom | deprotonation enthalpy (eV) |
| --- | --- | --- |
| CN(C=CCl)CC(=O)[O-] | O | 14.534 |
| CN(C=CCl)[CH-]C(=O)O | C | 15.465 |

CNC(C)(CNO)c1nc(CBr)c2c(O)nccc2n1

| ion formed | atom | deprotonation enthalpy (eV) |
| --- | --- | --- |
| CNC(C)(CNO)c1nc(CBr)c2c([O-])nccc2n1 | O | 13.982 |

O=CC(C=CCl)c1cccs1

| ion formed | atom | deprotonation enthalpy (eV) |
| --- | --- | --- |
| O=C[C-](C=CCl)c1cccs1 | C | 14.409 |

OCCCCc1ccccc1

| ion formed | atom | deprotonation enthalpy (eV) |
| --- | --- | --- |
| [O-]CCCCc1ccccc1 | O | 16.030 |

CSc1c[nH]c(C(C)C)n1

| ion formed | atom | deprotonation enthalpy (eV) |
| --- | --- | --- |
| CSc1c[n-]c(C(C)C)n1 | N | 14.845 |

CC(=O)Oc1ncc(C(=O)O)cn1

| ion formed | atom | deprotonation enthalpy (eV) |
| --- | --- | --- |
| CC(=O)Oc1ncc(C(=O)[O-])cn1 | O | 14.213 |

C=Cc1ccc2cc[nH]c2c1

| ion formed | atom | deprotonation enthalpy (eV) |
| --- | --- | --- |
| C=Cc1ccc2cc[n-]c2c1 | N | 15.008 |

CC1CCC(CN)C1

| ion formed | atom | deprotonation enthalpy (eV) |
| --- | --- | --- |
| CC1CCC(C[NH-])C1 | N | 17.088 |